## Conformers (computed, gas phase, atoms numbered as in the SMILES, hydrogens last, ±0.004 eV)

### O=C(O)[C@H]1CCC[C@@H]2CCN[C@@]21[N+](=O)[O-]

conformer: shape, ΔE (eV)
1: O1-C2-O3-H16 0°; O1-C2-C4-C5 -100°; N11-C12-N13-O14 -76°; C2 on C4 axial; C9 on C8 equatorial; N11 on C12 axial; N13 on C12 equatorial, 0.000
2: O1-C2-O3-H16 0°; O1-C2-C4-C5 -133°; N11-C12-N13-O14 16°, 0.053
3: O1-C2-O3-H16 3°; O1-C2-C4-C5 74°; N11-C12-N13-O14 -75°; C2 on C4 axial; C9 on C8 equatorial; N11 on C12 axial; N13 on C12 equatorial, 0.065
4: O1-C2-O3-H16 0°; O1-C2-C4-C5 -148°; N11-C12-N13-O14 -163°, 0.087
5: O1-C2-O3-H16 -3°; O1-C2-C4-C5 -13°; N11-C12-N13-O14 -28°, 0.103

### O=C(O)[C@H]1CCC[C@H]2CCS[C@@H]21

1: O1-C2-O3-H13 0°; O1-C2-C4-C5 -94°; C2 on C4 equatorial; C9 on C8 equatorial; S11 on C12 equatorial, 0.000
2: O1-C2-O3-H13 1°; O1-C2-C4-C5 102°; C2 on C4 equatorial; C9 on C8 equatorial; S11 on C12 equatorial, 0.023
3: O1-C2-O3-H13 -175°; O1-C2-C4-C5 -13°; C2 on C4 equatorial; C9 on C8 equatorial; S11 on C12 equatorial, 0.123
4: O1-C2-O3-H13 174°; O1-C2-C4-C5 52°; C2 on C4 equatorial; C9 on C8 equatorial; S11 on C12 equatorial, 0.192
5: O1-C2-O3-H13 0°; O1-C2-C4-C5 -92°, 0.220

### O=C(O)[C@H]1CCC[C@H]2CCc3ccccc3[C@H]21

1: O1-C2-O3-H18 -1°; O1-C2-C4-C5 1°; C2 on C4 equatorial; C9 on C8 equatorial; C16 on C17 axial, 0.000
2: O1-C2-O3-H18 -3°; O1-C2-C4-C5 -41°; C2 on C4 axial; C9 on C8 axial; C16 on C17 equatorial, 0.026
3: O1-C2-O3-H18 0°; O1-C2-C4-C5 -174°; C2 on C4 equatorial; C9 on C8 equatorial; C16 on C17 axial, 0.047
4: O1-C2-O3-H18 -176°; O1-C2-C4-C5 -3°; C2 on C4 axial; C9 on C8 axial; C16 on C17 equatorial, 0.065
5: O1-C2-O3-H18 0°; O1-C2-C4-C5 173°; C2 on C4 axial; C9 on C8 axial; C16 on C17 equatorial, 0.105

### O=C(O)[C@H]1CCC[C@H]2CSCC[C@H]2N1

1: O1-C2-O3-H15 0°; O1-C2-C4-C5 -140°; C7 on C8 equatorial; N14 on C13 axial, 0.000
2: O1-C2-O3-H15 0°; O1-C2-C4-C5 -126°; C7 on C8 axial; N14 on C13 equatorial; hydrogen bond N14-H···O1 2.15 Å, 0.012
3: O1-C2-O3-H15 -1°; O1-C2-C4-C5 17°; C7 on C8 equatorial; N14 on C13 axial, 0.047
4: O1-C2-O3-H15 -179°; O1-C2-C4-C5 45°; hydrogen bond O3-H···N14 1.87 Å, 0.096
5: O1-C2-O3-H15 0°; O1-C2-C4-C5 31°; C7 on C8 axial; N14 on C13 equatorial, 0.101

### O=C(O)[C@H]1CCC[C@H]2CSCC[C@@H]2N1

1: O1-C2-O3-H15 0°; O1-C2-C4-C5 -127°; C7 on C8 equatorial; N14 on C13 equatorial; hydrogen bond N14-H···O1 2.15 Å, 0.000
2: O1-C2-O3-H15 1°; O1-C2-C4-C5 -84°; C7 on C8 equatorial; N14 on C13 equatorial, 0.082
3: O1-C2-O3-H15 0°; O1-C2-C4-C5 31°; C7 on C8 equatorial; N14 on C13 equatorial, 0.089
4: O1-C2-O3-H15 -178°; O1-C2-C4-C5 43°; hydrogen bond O3-H···N14 1.88 Å, 0.103
5: O1-C2-O3-H15 178°; O1-C2-C4-C5 66°; hydrogen bond O3-H···N14 1.86 Å, 0.162

### O=C(O)[C@H]1CCC[C@@H]2CSCC[C@H]2N1

1: O1-C2-O3-H15 0°; O1-C2-C4-C5 -131°; C7 on C8 equatorial; N14 on C13 equatorial; hydrogen bond N14-H···O1 2.17 Å, 0.000
2: O1-C2-O3-H15 -1°; O1-C2-C4-C5 -141°; C7 on C8 equatorial; N14 on C13 equatorial, 0.069
3: O1-C2-O3-H15 -1°; O1-C2-C4-C5 27°; C7 on C8 equatorial; N14 on C13 equatorial, 0.094